Calculated positions (Å), a molecule relaxed and distorted. Atoms in the order of the SMILES, hydrogens last

# C#C[C@@H]1C(=O)N[C@H]1CCO

0.36 eV higher:
19
positions
C -2.37 2.62 -1.41
C -1.49 2.13 -0.74
C -0.43 1.53 0.04
C 1.03 1.77 -0.44
O 1.74 2.74 -0.56
N 1.22 0.44 -0.64
C -0.12 0.02 -0.21
C -0.16 -0.88 1.01
C 0.27 -2.29 0.70
O 1.60 -2.25 0.19
H -3.13 3.07 -1.99
H -0.53 1.76 1.10
H 2.04 -0.11 -0.79
H -0.64 -0.35 -0.93
H 0.48 -0.46 1.79
H -1.18 -0.91 1.39
H 0.23 -2.90 1.60
H -0.40 -2.73 -0.05
H 1.90 -3.15 0.04

Relaxed:
19
positions
C -2.37 2.62 -1.41
C -1.49 2.13 -0.74
C -0.43 1.53 0.04
C 1.03 1.77 -0.44
O 1.74 2.74 -0.56
N 1.22 0.44 -0.64
C -0.12 0.02 -0.21
C -0.16 -0.88 1.01
C 0.27 -2.29 0.70
O 1.60 -2.25 0.19
H -3.13 3.07 -1.99
H -0.53 1.76 1.10
H 2.04 -0.11 -0.79
H -0.71 -0.40 -1.03
H 0.48 -0.46 1.79
H -1.18 -0.91 1.39
H 0.23 -2.90 1.60
H -0.40 -2.73 -0.05
H 1.90 -3.15 0.04